A relaxed molecule: calculated positions (bohr); atoms in no particular order

31
C13H14F3N
H -2.384 -1.890 0.675
H 3.550 -1.748 -3.402
C -2.165 4.398 -3.442
H 1.767 6.095 1.319
C 1.023 -6.045 4.513
F -3.608 8.566 0.873
H 3.254 1.722 0.637
C -0.879 -4.231 3.452
H 1.347 -4.643 8.100
F -3.243 9.466 -3.075
C 1.612 -1.662 -2.755
C -0.904 -3.233 1.129
N 2.503 -5.032 6.627
F -0.121 10.101 -0.537
H 0.064 -7.738 5.193
H -2.056 -3.339 -3.859
H -2.160 0.795 -5.284
C -0.073 -3.759 -3.620
H 2.339 -6.665 3.058
C 0.646 0.953 -2.370
H 2.384 -5.098 -0.527
C 0.891 -3.768 -0.932
C -2.006 8.506 -1.094
H -2.346 -3.635 4.756
C -1.054 5.886 -1.590
C 1.742 2.479 -0.512
C -1.308 1.944 -3.826
H 3.284 -3.362 6.111
H -3.677 5.154 -4.586
C 0.906 4.928 -0.119
H 0.680 -5.140 -4.918

SMILES: NC/C=C\[C@H]1C[C@H]1c1ccc(C(F)(F)F)cc1